# Geometry and vibrations (calculated, isolated molecules, Å, at the energy minimum)

## CC[C@H](CF)c1csc(CO)c1, C9H13FOS

Vibrational wavenumbers, cm⁻¹: 32, 34, 67, 94, 111, 148, 167, 210, 238, 272, 293, 312, 335, 387, 420, 494, 517, 633, 657, 674, 708, 773, 810, 838, 858, 886, 962, 973, 984, 1046, 1060, 1065, 1081, 1139, 1148, 1175, 1192, 1205, 1256, 1267, 1280, 1328, 1351, 1356, 1390, 1415, 1418, 1422, 1426, 1496, 1506, 1506, 1513, 1514, 1516, 1600, 3026, 3028, 3036, 3039, 3050, 3088, 3104, 3110, 3112, 3119, 3196, 3236, 3830
Zero-point energy: 5.612 eV
Entropy at 298.15 K (vibrations below 60 cm^-1 counted as 60): 479.7 J/(mol K)
Rotational constants (GHz): 1.341, 0.405, 0.386

25
CC[C@H](CF)c1csc(CO)c1 C9H13FOS
C -0.280 -2.490 -1.377
C 0.766 -1.407 -1.590
C 0.164 -0.001 -1.610
C 1.216 1.044 -1.937
F 1.774 0.788 -3.183
C -0.489 0.363 -0.305
C -1.776 0.806 -0.180
S -2.199 1.151 1.443
C -0.636 0.703 2.004
C -0.274 0.764 3.453
O -0.385 2.068 4.003
C 0.162 0.312 0.965
H -0.805 -2.352 -0.432
H 0.178 -3.478 -1.369
H -1.023 -2.473 -2.176
H 1.288 -1.570 -2.533
H 1.521 -1.458 -0.801
H -0.596 0.043 -2.396
H 0.779 2.041 -1.969
H 2.025 1.028 -1.205
H -2.497 0.950 -0.969
H -0.942 0.145 4.049
H 0.739 0.370 3.566
H 0.106 2.667 3.437
H 1.183 -0.014 1.113

## CO/C(CC(N)=O)=N/CC#N, C6H9N3O2

Vibrational wavenumbers, cm⁻¹: 29, 47, 63, 90, 116, 190, 212, 244, 282, 305, 349, 350, 411, 473, 518, 545, 566, 651, 670, 756, 854, 908, 924, 950, 1028, 1040, 1098, 1122, 1177, 1186, 1227, 1271, 1304, 1350, 1372, 1383, 1480, 1491, 1492, 1509, 1515, 1634, 1725, 1774, 2294, 3049, 3064, 3095, 3119, 3147, 3164, 3178, 3595, 3730
Zero-point energy: 4.285 eV
Entropy at 298.15 K (vibrations below 60 cm^-1 counted as 60): 453.6 J/(mol K)
Rotational constants (GHz): 1.260, 0.911, 0.609

20
CO/C(CC(N)=O)=N/CC#N C6H9N3O2
C 1.715 1.855 -1.031
O 0.592 0.995 -1.246
C 0.401 0.046 -0.312
C -0.839 -0.752 -0.618
C -2.026 -0.113 0.089
N -2.559 0.955 -0.556
O -2.444 -0.529 1.151
N 1.187 -0.057 0.678
C 0.890 -1.086 1.670
C 1.291 -2.417 1.194
N 1.591 -3.456 0.785
H 1.711 2.546 -1.867
H 1.611 2.383 -0.087
H 2.634 1.275 -1.012
H -0.987 -0.758 -1.695
H -0.744 -1.774 -0.263
H -3.247 1.499 -0.067
H -2.070 1.373 -1.326
H 1.460 -0.864 2.569
H -0.167 -1.122 1.942

## CO/C(CC(N)=O)=N\CC#N, C6H9N3O2

Vibrational wavenumbers, cm⁻¹: 31, 41, 59, 84, 126, 160, 201, 240, 299, 319, 350, 391, 404, 454, 514, 562, 565, 655, 691, 734, 842, 900, 925, 951, 1009, 1060, 1116, 1132, 1170, 1183, 1219, 1278, 1287, 1343, 1364, 1382, 1480, 1490, 1497, 1517, 1519, 1632, 1713, 1772, 2295, 3055, 3060, 3102, 3125, 3144, 3168, 3178, 3581, 3721
Zero-point energy: 4.283 eV
Entropy at 298.15 K (vibrations below 60 cm^-1 counted as 60): 453.6 J/(mol K)
Rotational constants (GHz): 1.590, 0.775, 0.682

20
CO/C(CC(N)=O)=N\CC#N C6H9N3O2
C -2.169 -0.438 0.545
O -0.892 -1.001 0.218
C -0.068 -0.345 -0.616
C -0.457 1.002 -1.148
C -0.151 2.098 -0.127
N 1.145 2.145 0.255
O -1.009 2.857 0.280
N 1.082 -0.815 -0.903
C 1.433 -2.082 -0.271
C 1.768 -1.887 1.147
N 2.045 -1.696 2.253
H -2.555 -1.057 1.346
H -2.077 0.590 0.883
H -2.838 -0.492 -0.312
H 0.141 1.173 -2.040
H -1.510 1.070 -1.397
H 1.399 2.773 0.995
H 1.773 1.404 -0.004
H 0.628 -2.815 -0.333
H 2.310 -2.484 -0.772

## C#C/C=C/Cl, C4H3Cl

Vibrational wavenumbers, cm⁻¹: 150, 151, 345, 433, 476, 624, 666, 813, 871, 942, 1021, 1251, 1314, 1637, 2163, 3191, 3226, 3464
Zero-point energy: 1.410 eV
Entropy at 298.15 K (vibrations below 60 cm^-1 counted as 60): 310.7 J/(mol K)
Rotational constants (GHz): 48.631, 1.514, 1.469

8
C#C/C=C/Cl C4H3Cl
C 1.568 0.550 -1.430
C 0.867 0.139 -0.537
C 0.067 -0.360 0.529
C -1.239 -0.094 0.605
Cl -2.219 -0.688 1.884
H 2.179 0.915 -2.217
H 0.543 -0.967 1.287
H -1.766 0.505 -0.120

## C#Cc1cn[nH]n1, C4H3N3

Vibrational wavenumbers, cm⁻¹: 162, 169, 453, 513, 558, 596, 631, 677, 714, 718, 873, 988, 1026, 1153, 1212, 1241, 1349, 1389, 1474, 1548, 2189, 3287, 3465, 3679
Zero-point energy: 1.864 eV
Entropy at 298.15 K (vibrations below 60 cm^-1 counted as 60): 315.5 J/(mol K)
Rotational constants (GHz): 10.006, 1.992, 1.661

10
C#Cc1cn[nH]n1 C4H3N3
C 0.522 2.539 0.959
C 0.281 1.456 0.488
C 0.007 0.161 -0.025
C 0.087 -1.083 0.624
N -0.258 -2.036 -0.236
N -0.526 -1.357 -1.340
N -0.390 -0.047 -1.287
H 0.733 3.497 1.364
H 0.368 -1.312 1.635
H -0.823 -1.818 -2.181

## CC(C)(C)[C@H]1C(=O)OC[C@@H]1C(N)=O, C9H15NO3

Vibrational wavenumbers, cm⁻¹: 54, 56, 81, 136, 154, 193, 201, 214, 235, 261, 282, 299, 312, 338, 361, 379, 406, 488, 523, 570, 601, 630, 654, 715, 761, 803, 891, 896, 952, 954, 964, 974, 997, 1045, 1056, 1084, 1087, 1100, 1136, 1171, 1216, 1241, 1255, 1271, 1292, 1302, 1322, 1356, 1399, 1404, 1405, 1432, 1440, 1487, 1494, 1500, 1512, 1517, 1529, 1531, 1629, 1770, 1843, 3024, 3026, 3029, 3033, 3060, 3066, 3097, 3100, 3102, 3112, 3125, 3139, 3144, 3608, 3749
Zero-point energy: 6.483 eV
Entropy at 298.15 K (vibrations below 60 cm^-1 counted as 60): 480.2 J/(mol K)
Rotational constants (GHz): 1.037, 0.738, 0.528

28
CC(C)(C)[C@H]1C(=O)OC[C@@H]1C(N)=O C9H15NO3
C 0.426 -1.717 1.936
C 0.691 -0.674 0.849
C 1.293 -1.382 -0.365
C 1.683 0.365 1.371
C -0.643 -0.020 0.437
C -1.255 0.898 1.488
O -1.236 0.794 2.679
O -1.882 1.938 0.879
C -1.820 1.791 -0.541
C -0.631 0.863 -0.808
C -0.851 0.097 -2.099
N -0.152 0.551 -3.170
O -1.640 -0.824 -2.175
H -0.248 -2.491 1.565
H -0.020 -1.263 2.817
H 1.363 -2.195 2.223
H 1.590 -0.676 -1.142
H 2.185 -1.931 -0.063
H 0.586 -2.090 -0.800
H 1.311 0.848 2.274
H 2.629 -0.121 1.611
H 1.893 1.136 0.627
H -1.379 -0.812 0.256
H -1.708 2.781 -0.973
H -2.746 1.335 -0.892
H 0.288 1.450 -0.853
H -0.263 0.078 -4.048
H 0.537 1.271 -3.083